Calculated positions (Å) and forces (meV/Å, ±9), distorted molecules. Atoms in the order of the SMILES, hydrogens last

COOC/C=C\CCc1ccccc1

Energy above the relaxed shape: 11427 meV

atom x y z Fx Fy Fz
C1 0.778 -0.995 1.943 21215 3173 546
O2 1.111 0.444 1.950 665 -2737 -1760
O3 0.506 0.948 3.073 -3178 3025 -286
C4 -0.618 1.940 2.395 -475 -3595 1639
C5 -1.721 1.080 1.716 2856 2348 -6561
C6 -2.040 0.887 0.302 7885 5697 7574
C7 -1.030 1.704 -0.557 -11786 645 -2832
C8 -1.066 1.002 -1.792 5060 -1739 -5491
C9 0.014 -0.168 -1.637 -3756 3133 -935
C10 -0.469 -1.401 -1.551 3981 -7366 34
C11 0.450 -2.714 -1.525 8383 19777 2353
C12 1.939 -2.463 -1.399 -4722 3910 -643
C13 2.409 -1.068 -1.417 -7880 -837 -1117
C14 1.279 0.131 -1.686 8520 -3714 1700
H15 -0.044 -1.180 1.867 -16562 -3431 -2451
H16 1.701 -1.463 1.052 -3540 1374 2444
H17 1.182 -1.409 2.892 -323 257 -450
H18 -0.992 2.370 3.327 -64 259 -404
H19 -0.109 2.613 1.758 608 503 -397
H20 -2.333 0.605 2.281 -3664 -2898 4310
H21 -2.855 0.356 0.110 -3041 -2024 -1701
H22 -0.219 2.164 -0.293 4679 1626 2219
H23 -1.757 2.716 -1.029 1633 -1960 2001
H24 -0.584 1.734 -2.670 -1497 -2039 1752
H25 -1.946 0.436 -2.168 100 1318 569
H26 -1.473 -1.601 -1.645 -2177 -367 -76
H27 0.034 -3.452 -1.629 -7319 -14218 -1632
H28 2.524 -3.305 -1.313 1688 -1474 67
H29 3.362 -0.852 -1.645 3346 840 -152
H30 1.820 1.062 -1.673 -633 516 -322

C[S@](=O)C(=O)C(=O)[C@@H]1CO1

Energy above the relaxed shape: 2123 meV

atom x y z Fx Fy Fz
C1 2.362 0.291 -0.533 -1879 -1191 1231
S2 1.000 0.971 -1.440 1233 -2980 -3224
O3 0.278 1.873 -0.627 -2290 3275 2825
C4 -0.067 -0.666 -1.292 -5671 18958 5296
O5 0.280 -1.612 -1.551 7424 -19741 -5698
C6 -1.452 -0.460 -0.695 203 885 1514
O7 -2.374 -0.292 -1.419 -1383 140 -997
C8 -1.555 -0.591 0.805 -4843 -2471 -1574
C9 -1.106 0.429 1.698 540 926 -1051
O10 -0.426 -0.803 1.464 3629 -426 1116
H11 3.087 1.031 -0.540 1492 1304 295
H12 2.693 -0.567 -1.071 337 -716 -382
H13 1.999 0.004 0.485 492 311 -717
H14 -2.431 -1.275 1.133 1194 1239 -737
H15 -1.518 0.426 2.642 -917 480 1739
H16 -0.725 1.320 1.221 436 7 366

O/C=C/C=C\C=C/c1ccccc1

Energy above the relaxed shape: 1494 meV

atom x y z Fx Fy Fz
O1 3.191 1.892 4.561 3186 2513 2227
C2 2.251 1.173 4.117 -4194 -3063 -3185
C3 1.956 0.997 2.760 -2058 -2061 4544
C4 0.855 0.109 2.348 1213 1194 3122
C5 0.477 -0.066 1.109 -2196 -1990 -3262
C6 1.112 0.358 -0.145 2644 1575 6262
C7 0.720 0.302 -1.349 -758 -575 -5806
C8 -0.524 -0.239 -1.884 -2716 -293 1542
C9 -1.790 -0.019 -1.146 3693 21 -1394
C10 -2.916 -0.543 -1.626 -4042 -1756 -1599
C11 -2.973 -1.329 -2.874 954 1087 2044
C12 -1.739 -1.551 -3.528 -4411 -529 546
C13 -0.606 -1.048 -3.020 3404 1510 -58
H14 3.672 2.347 3.875 118 58 -318
H15 1.645 0.699 4.949 743 465 -1303
H16 2.490 1.475 2.052 1857 1608 -2120
H17 0.329 -0.347 3.222 249 224 -1119
H18 -0.373 -0.743 0.896 382 392 543
H19 2.076 0.848 0.085 -314 -351 -632
H20 1.427 0.583 -2.151 -295 29 587
H21 -1.797 0.596 -0.279 104 326 538
H22 -3.883 -0.369 -1.034 1434 -312 -1109
H23 -3.931 -1.743 -3.217 643 261 103
H24 -1.829 -2.153 -4.397 612 -331 -767
H25 0.300 -1.186 -3.635 -248 -4 614

C=C[C@H](S/C=C\OC)[S@@](C)=O

Energy above the relaxed shape: 387 meV

atom x y z Fx Fy Fz
C1 2.907 -1.331 -1.243 -199 -71 321
C2 1.607 -1.484 -1.484 842 -858 -148
C3 0.615 -0.404 -1.510 -1308 90 -766
S4 1.038 1.171 -0.805 -33 735 -1120
C5 1.332 0.765 0.824 1200 -530 1278
C6 0.420 0.935 1.783 1225 -798 1614
O7 -0.799 1.362 1.518 -1808 -196 1541
C8 -1.668 1.242 2.698 32 3347 -1080
S9 -0.957 -1.075 -0.754 437 1760 931
C10 -2.064 0.175 -1.411 -173 -391 -1254
O11 -1.260 -2.290 -1.478 -388 -1854 -1011
H12 3.596 -2.160 -1.220 -49 -113 -154
H13 3.288 -0.366 -0.986 297 451 25
H14 1.240 -2.476 -1.730 -183 98 10
H15 0.295 -0.201 -2.557 250 -40 477
H16 2.326 0.406 1.116 -476 160 -85
H17 0.652 0.682 2.878 -264 427 -1711
H18 -2.615 1.687 2.384 104 -230 -33
H19 -1.841 0.282 3.051 134 -1994 248
H20 -1.298 1.897 3.511 105 -478 -419
H21 -3.071 -0.120 -1.114 135 101 145
H22 -2.028 0.152 -2.532 115 -57 927
H23 -1.787 1.143 -1.042 6 439 263

O=C(O)CCO[SiH2]c1ccc(Cl)cc1

Energy above the relaxed shape: 294 meV

atom x y z Fx Fy Fz
O1 -1.838 1.273 -1.525 22 22 -13
C2 -1.233 2.226 -1.944 -32 -103 120
O3 -1.843 3.370 -2.305 103 -2 -21
C4 0.254 2.291 -2.168 27 1172 -198
C5 1.037 1.431 -1.259 -2054 -4566 -311
O6 0.841 1.765 0.069 141 847 742
Si7 1.299 0.858 1.357 12 -42 -51
C8 0.481 -0.811 1.316 6 41 -11
C9 1.138 -1.949 1.795 -19 -37 4
C10 0.522 -3.196 1.791 16 33 4
C11 -0.767 -3.305 1.287 14 13 -1
Cl12 -1.540 -4.853 1.266 -3 -12 3
C13 -1.445 -2.199 0.792 2 25 7
C14 -0.818 -0.958 0.813 -26 -41 -8
H15 -2.788 3.232 -2.162 -41 -22 4
H16 0.433 2.044 -3.216 82 -62 70
H17 0.595 3.312 -2.008 -218 255 -232
H18 2.056 1.322 -1.541 1081 438 -153
H19 0.599 0.320 -1.394 891 2009 85
H20 0.904 1.651 2.531 -9 7 -15
H21 2.763 0.636 1.370 -6 13 -7
H22 2.149 -1.871 2.177 3 3 -6
H23 1.030 -4.073 2.165 1 3 -3
H24 -2.444 -2.310 0.396 10 0 0
H25 -1.345 -0.103 0.409 -2 7 -9

CC(=O)[C@H]1C(=O)NC(=O)[C@@H]1C

Energy above the relaxed shape: 5741 meV

atom x y z Fx Fy Fz
C1 1.560 -0.071 2.344 14776 17747 -14137
C2 1.339 -0.129 0.825 2055 -5094 17
O3 2.187 -0.596 0.032 -701 1769 1611
C4 -0.035 -0.045 0.326 1535 4615 667
C5 -0.060 1.580 0.178 -2971 2905 1023
O6 0.109 2.533 0.965 969 -2734 -723
N7 -0.812 1.794 -0.934 86 -753 -3595
C8 -0.888 0.590 -1.825 -1896 2130 3404
O9 -1.600 0.714 -2.767 335 -1181 -1423
C10 -0.328 -0.618 -0.990 -634 5421 -144
C11 -1.090 -1.764 -0.904 -7263 -1996 -4872
H12 1.105 -0.540 2.832 -11709 -12648 12647
H13 2.751 0.026 2.444 -2767 -1073 261
H14 1.315 1.118 2.516 104 -2729 74
H15 -0.740 -0.165 1.088 -1217 -540 1120
H16 -1.189 2.714 -1.404 1441 -2264 1748
H17 0.569 -0.761 -1.398 3744 -1094 -1830
H18 -1.413 -2.056 -2.053 943 354 2548
H19 -0.568 -2.561 -0.559 1136 -2448 1484
H20 -2.170 -1.608 -0.509 2035 -390 118